# Computed electron affinities of radicals (gas phase, 298.15 K, machine-learned potential, ±0.6 kcal/mol)

radical,anion,electron affinity (kcal/mol)
CN(C)c1cccc(C=CC[NH])c1,CN(C)c1cccc(C=CC[NH-])c1,26.3
CN(C)c1cccc(C=C[CH]C#N)c1,CN(C)c1cccc(C=C[CH-]C#N)c1,45.4
COC(=O)C=Cc1cccc([NH])c1,COC(=O)C=Cc1cccc([NH-])c1,46.1
CCc1cccc(C=CC[O])c1,CCc1cccc(C=CC[O-])c1,50.1
CN(C)c1cccc(C=CCC[O])c1,CN(C)c1cccc(C=CCC[O-])c1,55.0
COCC=Cc1cccc(B([O])O)c1,COCC=Cc1cccc(B([O-])O)c1,79.4